Vibrations (calculated, gas phase, harmonic)

CN(C)C/C(=N/O)C(F)F, C5H10F2N2O

Harmonic vibrations (cm^-1): 44, 55, 75, 124, 212, 242, 256, 274, 290, 326, 358, 403, 418, 459, 480, 540, 657, 748, 839, 881, 958, 1023, 1066, 1072, 1104, 1125, 1154, 1178, 1211, 1295, 1309, 1319, 1373, 1387, 1408, 1429, 1445, 1472, 1490, 1494, 1505, 1508, 1518, 1712, 2942, 2946, 2978, 3081, 3087, 3098, 3129, 3133, 3137, 3848
Zero-point energy: 422.4 kJ/mol
Entropy at 298.15 K (vibrations below 60 cm^-1 counted as 60): 433.3 J/(mol K)
Rotational constants (GHz): 1.901, 0.922, 0.691

CN(C)C/C(Cl)=N/O, C4H9ClN2O

Harmonic vibrations (cm^-1): 41, 77, 125, 240, 249, 261, 312, 337, 369, 401, 415, 465, 566, 644, 709, 874, 965, 1038, 1068, 1073, 1124, 1165, 1199, 1221, 1305, 1313, 1388, 1422, 1446, 1471, 1486, 1492, 1504, 1507, 1518, 1687, 2942, 2948, 2966, 3080, 3080, 3087, 3128, 3134, 3833
Zero-point energy: 362.9 kJ/mol
Entropy at 298.15 K (vibrations below 60 cm^-1 counted as 60): 396.8 J/(mol K)
Rotational constants (GHz): 2.892, 1.022, 0.879

COC(=O)/C(CCC#N)=N/O, C6H8N2O3

Harmonic vibrations (cm^-1): 36, 40, 72, 105, 147, 157, 161, 218, 279, 316, 345, 381, 405, 455, 488, 541, 607, 727, 784, 798, 858, 954, 976, 1023, 1043, 1048, 1168, 1185, 1218, 1241, 1297, 1326, 1358, 1391, 1429, 1481, 1486, 1491, 1498, 1507, 1686, 1771, 2299, 3069, 3069, 3094, 3118, 3153, 3154, 3188, 3831
Zero-point energy: 379.6 kJ/mol
Entropy at 298.15 K (vibrations below 60 cm^-1 counted as 60): 452.9 J/(mol K)
Rotational constants (GHz): 1.845, 0.607, 0.473